# Calculated enthalpies of isomers (gas phase, 298.15 K)

## C13H14O4 (±1.1 kJ/mol)

isomer: ΔH relative to the lowest isomer listed (kJ/mol)
- CC(=O)O[C@H]1C(=O)OC[C@@H]1Cc1ccccc1: 1
- CC(=O)O[C@H]1C(=O)OC[C@H]1Cc1ccccc1: 0

## C10H8ClNO3 (±3 kJ/mol)

- O=C(/C=C/[N+](=O)[O-])Cc1ccc(Cl)cc1: 338
- N#C[C@](O)(Cc1ccc(Cl)cc1)C(=O)O: 0

## C13H20N4O4 (±4 kJ/mol)

- CC(=O)N[C@H]1C[C@]1(C=O)[C@@](C)(OC(C)(C)C)c1nnon1: 288
- COCC(C)(C)[C@H](C(=O)c1nnnn1C(C)=O)[C@H](C)C=O: 188
- CNc1cccc(C(=O)NC2(OC)COCOC2)c1NN: 144
- CCOC(=O)[C@H]1CNCc2nc(N(C)CO)c(OC)nc21: 7
- C=CCC(C)(C)N(C(=O)C(O)(O)CO)c1cncc(N)n1: 0